**Calculated bond lengths and angles (isolated molecules, atoms numbered as in the SMILES, hydrogens last)**

**CC(=O)N[C@H](O)CS(C)(=O)=O**

| bond | length (Å) |
| --- | --- |
| C1-C2 | 1.504 |
| C2=O3 | 1.226 |
| C2-N4 | 1.355 |
| N4-C5 | 1.452 |
| C5-O6 | 1.399 |
| C5-C7 | 1.519 |
| C7-S8 | 1.776 |
| S8-C9 | 1.763 |
| S8=O10 | 1.441 |
| S8=O11 | 1.432 |

| angle | value (degrees) |
| --- | --- |
| C1-C2-O3 | 122.1 |
| C1-C2-N4 | 116.6 |
| O3-C2-N4 | 121.3 |
| C2-N4-C5 | 118.4 |
| N4-C5-O6 | 111.5 |
| N4-C5-C7 | 110.7 |
| O6-C5-C7 | 105.4 |
| C5-C7-S8 | 112.6 |
| C7-S8-C9 | 103.2 |
| C7-S8-O10 | 107.7 |
| C7-S8-O11 | 108.7 |
| C9-S8-O10 | 107.8 |
| C9-S8-O11 | 108.6 |
| O10-S8-O11 | 119.6 |

**CC(=O)NC[C@H](O)C(C)C**

| bond | length (Å) |
| --- | --- |
| C1-C2 | 1.506 |
| C2=O3 | 1.226 |
| C2-N4 | 1.349 |
| N4-C5 | 1.457 |
| C5-C6 | 1.531 |
| C6-O7 | 1.411 |
| C6-C8 | 1.528 |
| C8-C9 | 1.523 |
| C8-C10 | 1.525 |

| angle | value (degrees) |
| --- | --- |
| C1-C2-O3 | 121.3 |
| C1-C2-N4 | 116.4 |
| O3-C2-N4 | 122.3 |
| C2-N4-C5 | 123.0 |
| N4-C5-C6 | 114.3 |
| C5-C6-O7 | 111.7 |
| C5-C6-C8 | 111.8 |
| O7-C6-C8 | 108.1 |
| C6-C8-C9 | 110.1 |
| C6-C8-C10 | 112.3 |
| C9-C8-C10 | 110.5 |

**CC(=O)NC[C@H](O)Oc1ccccc1**

| bond | length (Å) |
| --- | --- |
| C1-C2 | 1.504 |
| C2=O3 | 1.227 |
| C2-N4 | 1.350 |
| N4-C5 | 1.450 |
| C5-C6 | 1.524 |
| C6-O7 | 1.384 |
| C6-O8 | 1.418 |
| O8-C9 | 1.369 |
| C9:C10 | 1.394 |
| C10:C11 | 1.386 |
| C11:C12 | 1.392 |
| C12:C13 | 1.388 |
| C13:C14 | 1.393 |
| C14:C9 | 1.392 |

| angle | value (degrees) |
| --- | --- |
| C1-C2-O3 | 121.5 |
| C1-C2-N4 | 116.4 |
| O3-C2-N4 | 122.0 |
| C2-N4-C5 | 122.5 |
| N4-C5-C6 | 114.1 |
| C5-C6-O7 | 113.3 |
| C5-C6-O8 | 105.3 |
| O7-C6-O8 | 113.1 |
| C6-O8-C9 | 117.5 |
| O8-C9-C10 | 115.5 |
| O8-C9-C14 | 124.2 |
| C10-C9-C14 | 120.3 |
| C9-C10-C11 | 119.9 |
| C10-C11-C12 | 120.4 |

**CC(=O)NC[C@H](O)c1ccccc1**

| bond | length (Å) |
| --- | --- |
| C1-C2 | 1.505 |
| C2=O3 | 1.226 |
| C2-N4 | 1.353 |
| N4-C5 | 1.449 |
| C5-C6 | 1.530 |
| C6-O7 | 1.409 |
| C6-C8 | 1.511 |
| C8:C9 | 1.395 |
| C9:C10 | 1.389 |
| C10:C11 | 1.392 |
| C11:C12 | 1.390 |
| C12:C13 | 1.392 |
| C13:C8 | 1.392 |

| angle | value (degrees) |
| --- | --- |
| C1-C2-O3 | 121.7 |
| C1-C2-N4 | 116.3 |
| O3-C2-N4 | 121.9 |
| C2-N4-C5 | 121.5 |
| N4-C5-C6 | 113.3 |
| C5-C6-O7 | 111.5 |
| C5-C6-C8 | 110.3 |
| O7-C6-C8 | 110.6 |
| C6-C8-C9 | 119.6 |
| C6-C8-C13 | 121.2 |
| C9-C8-C13 | 119.1 |
| C8-C9-C10 | 120.7 |
| C9-C10-C11 | 119.9 |
| C10-C11-C12 | 119.6 |

**CC(=O)NCCO**

| bond | length (Å) |
| --- | --- |
| C1-C2 | 1.507 |
| C2=O3 | 1.225 |
| C2-N4 | 1.351 |
| N4-C5 | 1.458 |
| C5-C6 | 1.526 |
| C6-O7 | 1.405 |

| angle | value (degrees) |
| --- | --- |
| C1-C2-O3 | 121.3 |
| C1-C2-N4 | 116.2 |
| O3-C2-N4 | 122.5 |
| C2-N4-C5 | 123.5 |
| N4-C5-C6 | 114.8 |
| C5-C6-O7 | 113.5 |